Acidities (calculated, isolated molecules, 298.15 K, from a machine-learned potential, ±0.02 eV)

CCC1(C(O)S(C)(=O)=O)CCC(NS(=O)(=O)c2ccccc2)C1

{"ion_formed": "CCC1(C([O-])S(C)(=O)=O)CCC(NS(=O)(=O)c2ccccc2)C1", "atom": "O", "deprotonation_enthalpy_ev": 14.332}
{"ion_formed": "CCC1(C(O)S(C)(=O)=O)CCC([N-]S(=O)(=O)c2ccccc2)C1", "atom": "N", "deprotonation_enthalpy_ev": 14.511}
{"ion_formed": "[CH2-]S(=O)(=O)C(O)C1(CC)CCC(NS(=O)(=O)c2ccccc2)C1", "atom": "C", "deprotonation_enthalpy_ev": 15.070}
{"ion_formed": "CCC1([C-](O)S(C)(=O)=O)CCC(NS(=O)(=O)c2ccccc2)C1", "atom": "C", "deprotonation_enthalpy_ev": 15.634}

OB(O)C1CCC(Cl)CC1

{"ion_formed": "[O-]B(O)C1CCC(Cl)CC1", "atom": "O", "deprotonation_enthalpy_ev": 15.206}

CC1CC(F)C(=O)O1

{"ion_formed": "CC1C[C-](F)C(=O)O1", "atom": "C", "deprotonation_enthalpy_ev": 15.961}

CC(=O)NC1CCCC(Cc2ccccc2)C1

{"ion_formed": "CC(=O)[N-]C1CCCC(Cc2ccccc2)C1", "atom": "N", "deprotonation_enthalpy_ev": 15.393}
{"ion_formed": "[CH2-]C(=O)NC1CCCC(Cc2ccccc2)C1", "atom": "C", "deprotonation_enthalpy_ev": 16.150}